Proton affinities (computed, isolated molecules, 298.15 K, ±0.5 kcal/mol)

O=C(Nc1ncc(OC2CCNC2)[nH]1)C1CCOCC1B(O)O:

ion formed,atom,proton affinity (kcal/mol)
O=C(Nc1[nH]c(OC2CCNC2)c[nH+]1)C1CCOCC1B(O)O,N,232.6
O=C(Nc1ncc(OC2CC[NH2+]C2)[nH]1)C1CCOCC1B(O)O,N,226.3
OB(O)C1COCCC1C(=[OH+])Nc1ncc(OC2CCNC2)[nH]1,O,212.4
O=C(Nc1ncc(OC2CCNC2)[nH]1)C1CC[OH+]CC1B(O)O,O,207.6
O=C(Nc1ncc([OH+]C2CCNC2)[nH]1)C1CCOCC1B(O)O,O,189.6

CC(=O)C(C)CN(C)C:

ion formed,atom,proton affinity (kcal/mol)
CC(=O)C(C)C[NH+](C)C,N,236.9

C=CC(=O)CC(=O)[SiH3]:

ion formed,atom,proton affinity (kcal/mol)
C=CC(=[OH+])CC(=O)[SiH3],O,207.5

COC(=O)CC(=O)C=CCC(F)(F)F:

ion formed,atom,proton affinity (kcal/mol)
COC(=O)CC(=[OH+])C=CCC(F)(F)F,O,210.0
COC(=[OH+])CC(=O)C=CCC(F)(F)F,O,209.8